# Isomers, calculated (gas phase, 298.15 K)

## C5H7NOS (±0.4 kcal/mol)

| isomer | ΔH relative to the lowest isomer listed (kcal/mol) |
| --- | --- |
| C=C[C@@H](N=C=O)SC | 0.0 |
| NC(=O)C1=C[C@@H](S)C1 | 4.3 |
| C=C[C@@H](CO)SC#N | 12.2 |
| CS[C@@H]1O[C@H]1CC#N | 19.2 |
| NC(=O)[C@@H]1[C@H]2[C@@H](S)[C@@H]12 | 20.4 |
| C=C[C@@H](OC)SC#N | 21.7 |
| C=C[C@@H](C#N)[S@@](C)=O | 22.3 |
| C=C[C@@H](OC#N)SC | 25.2 |
| CC(=O)N[C@@H]1C=C1S | 25.8 |
| C#CC(=N)C[S@@](C)=O | 50.9 |
| C#C[C@@H]1N[C@H]1[S@@](C)=O | 67.4 |
| C#CN1C[C@@H]1[S@@](C)=O | 78.7 |

## C14H16FNO2 (±0.3 kcal/mol)

| isomer | ΔH relative to the lowest isomer listed (kcal/mol) |
| --- | --- |
| C=C[C@@H](CF)C[C@H](C=C)c1ccc([N+](=O)[O-])cc1 | 0.0 |
| C=C[C@@H](CF)C[C@@H](C=C)c1ccc([N+](=O)[O-])cc1 | 1.3 |

## C4H7NO4S (±0.5 kcal/mol)

| isomer | ΔH relative to the lowest isomer listed (kcal/mol) |
| --- | --- |
| CC(=O)ON[C@@H](S)C(=O)O | 0.0 |
| CS(=O)(=O)[C@@H](CC=O)N=O | 52.8 |
| C=CS(=O)(=O)CC[N+](=O)[O-] | 67.7 |

## C5H6O2S (±0.4 kcal/mol)

| isomer | ΔH relative to the lowest isomer listed (kcal/mol) |
| --- | --- |
| COc1ccc(S)o1 | 0.0 |
| C[S@@](=O)c1ccco1 | 10.8 |

## C3H8BN5O2 (±0.5 kcal/mol)

| isomer | ΔH relative to the lowest isomer listed (kcal/mol) |
| --- | --- |
| Cc1nnn(CNB(O)O)n1 | 0.0 |
| COB(O)c1nn[nH]c1NN | 49.3 |

## C5H7N3O (±0.4 kcal/mol)

| isomer | ΔH relative to the lowest isomer listed (kcal/mol) |
| --- | --- |
| N#CC/C=N/C(=O)CN | 0.0 |
| C=C(C)CC(=O)N=[N+]=[N-] | 23.9 |

## C6H11NO5 (±0.5 kcal/mol)

| isomer | ΔH relative to the lowest isomer listed (kcal/mol) |
| --- | --- |
| NC(=O)COC(=O)OCCCO | 0.0 |
| CC(C)COC(=O)OC[N+](=O)[O-] | 68.1 |

## C9H8FNO2 (±0.2 kcal/mol)

| isomer | ΔH relative to the lowest isomer listed (kcal/mol) |
| --- | --- |
| NC(=O)[C@@H]1O[C@H]1c1ccc(F)cc1 | 0.0 |
| NC(=O)[C@@H]1O[C@@H]1c1ccc(F)cc1 | 1.4 |